Bonds broken and formed, calculated (gas phase, 298.15 K, bond dissociation enthalpies in kJ/mol, ±2 kJ/mol)

COc1cc(C)ccn1 + ClCl -> Cl + COc1nccc(C)c1Cl: ΔH -116.4 kJ/mol
  broken: H-C in COc1cc(C)ccn1 479.8, Cl-Cl in ClCl 242.0
  formed: H-Cl in Cl 431.1, C-Cl in COc1nccc(C)c1Cl 407.1

CSC(O)C(=O)CO + CCl -> COCC(=O)C(O)SC + Cl: ΔH 15.8 kJ/mol
  broken: O-H in CSC(O)C(=O)CO 448.6, C-Cl in CCl 349.7
  formed: O-C in COCC(=O)C(O)SC 351.4, H-Cl in Cl 431.1